Reaction thermochemistry (computed, gas phase, 298.15 K, ±0.03 eV)

| reaction | heat of reaction (eV) | ΔG (eV) |
| --- | --- | --- |
| O=[N+]([O-])c1ccc(C(Cl)C(O)CC2CO2)cc1 = O=[N+]([O-])c1ccc(C=C(O)CC2CO2)cc1 + Cl | 0.236 | -0.219 |
| O=[N+]([O-])c1ccc(C2CC=CCC2(O)CC2CO2)cc1 = O=[N+]([O-])c1ccc(C=C(O)CC2CO2)cc1 + C=CC=C | 1.416 | 0.748 |
| Nc1ccc(C=C(O)CC2CO2)cc1 + 2 O = O=[N+]([O-])c1ccc(C=C(O)CC2CO2)cc1 + 3 [H][H] | 4.662 | 4.531 |
| O=[N+]([O-])c1ccc(CC(O)CC2CO2)cc1 = O=[N+]([O-])c1ccc(C=C(O)CC2CO2)cc1 + [H][H] | 0.905 | 0.515 |
| O=[N+]([O-])c1ccc(CC(O)C(Br)CO)cc1 = O=[N+]([O-])c1ccc(CC(O)=CCO)cc1 + Br | 0.490 | 0.015 |
| O=CC=C(O)Cc1ccc([N+](=O)[O-])cc1 + [H][H] = O=[N+]([O-])c1ccc(CC(O)=CCO)cc1 | -0.310 | 0.046 |
| O=[N+]([O-])c1ccc(CC(O)=CCO)c(Cl)c1 + Cl = O=[N+]([O-])c1ccc(CC(O)=CCO)cc1 + ClCl | 1.232 | 1.194 |
| O=[N+]([O-])c1ccc(CC(O)CCO)cc1 = O=[N+]([O-])c1ccc(CC(O)=CCO)cc1 + [H][H] | 1.053 | 0.669 |
| OB(O)CC(O)C(Cl)B(O)O = OB(O)C=C(O)CB(O)O + Cl | 0.072 | -0.410 |
| OB(O)CC1(O)CC=CCC1B(O)O = OB(O)C=C(O)CB(O)O + C=CC=C | 1.269 | 0.584 |
| OB(O)CC(O)(O)CB(O)O = OB(O)C=C(O)CB(O)O + O | 0.486 | -0.031 |
| CCB(O)O + OC=CB(O)O = OB(O)C=C(O)CB(O)O + C | -0.486 | -0.379 |
| OB(O)C(Cl)C(O)Cc1ccc(F)cc1 = OB(O)C=C(O)Cc1ccc(F)cc1 + Cl | 0.135 | -0.316 |
| OB(O)CC(O)Cc1ccc(F)cc1 = OB(O)C=C(O)Cc1ccc(F)cc1 + [H][H] | 0.896 | 0.523 |
| CC(O)=CB(O)O + Cc1ccc(F)cc1 = OB(O)C=C(O)Cc1ccc(F)cc1 + C | -0.073 | 0.073 |
| OB(O)C1CC=CCC1(O)Cc1ccc(F)cc1 = OB(O)C=C(O)Cc1ccc(F)cc1 + C=CC=C | 1.292 | 0.612 |
| OB(O)CC(O)C(Cl)c1ccc(C(F)(F)F)cc1 = OB(O)CC(O)=Cc1ccc(C(F)(F)F)cc1 + Cl | 0.380 | -0.108 |
| OB(O)C(Cl)C(O)=Cc1ccc(C(F)(F)F)cc1 + Cl = OB(O)CC(O)=Cc1ccc(C(F)(F)F)cc1 + ClCl | 1.109 | 1.090 |
| OB(O)CC(O)=Cc1ccc(C(F)(F)F)cc1Cl + Cl = OB(O)CC(O)=Cc1ccc(C(F)(F)F)cc1 + ClCl | 1.232 | 1.201 |
| CCB(O)O + OC=Cc1ccc(C(F)(F)F)cc1 = OB(O)CC(O)=Cc1ccc(C(F)(F)F)cc1 + C | -0.516 | -0.374 |
| C=C(O)C[SiH3] + CC(F)(F)F = OC(=CC(F)(F)F)C[SiH3] + C | -0.046 | 0.025 |
| OC(C[SiH3])CC(F)(F)F = OC(=CC(F)(F)F)C[SiH3] + [H][H] | 1.036 | 0.642 |
| OC1(C[SiH3])CC=CCC1C(F)(F)F = OC(=CC(F)(F)F)C[SiH3] + C=CC=C | 1.516 | 0.824 |
| OC(C[SiH3])C(Br)C(F)(F)F = OC(=CC(F)(F)F)C[SiH3] + Br | 0.263 | -0.226 |
| OC(=CC(F)(F)F)Cc1ccccc1Cl + Cl = OC(=CC(F)(F)F)Cc1ccccc1 + ClCl | 1.249 | 1.202 |
| OC(Br)(Cc1ccccc1)CC(F)(F)F = OC(=CC(F)(F)F)Cc1ccccc1 + Br | 0.618 | 0.114 |
| OC(Cc1ccccc1)C(O)C(F)(F)F = OC(=CC(F)(F)F)Cc1ccccc1 + O | 0.246 | -0.272 |
| OC1(Cc2ccccc2)CC=CCC1C(F)(F)F = OC(=CC(F)(F)F)Cc1ccccc1 + C=CC=C | 1.538 | 0.853 |
| CC=C(O)Cc1cccs1 + FCF = OC(=CC(F)F)Cc1cccs1 + C | -0.344 | -0.244 |
| OC(=CC(F)F)C(Cl)c1cccs1 + Cl = OC(=CC(F)F)Cc1cccs1 + ClCl | 1.121 | 1.093 |
| OC(Br)(Cc1cccs1)C(Br)C(F)F = OC(=CC(F)F)Cc1cccs1 + BrBr | 0.965 | 0.424 |
| OC(=CC(F)F)Cc1sccc1Cl + Cl = OC(=CC(F)F)Cc1cccs1 + ClCl | 1.241 | 1.205 |